Reaction enthalpies from bond strengths (calculated, isolated molecules, 298.15 K, bond dissociation enthalpies in kcal/mol, ±0.6 kcal/mol):

CS(=O)(=O)c1cccc(C(=O)NCC2CC2)c1 + hydrogen ([H][H]) -> methylcyclopropane (CC1CC1) + CS(=O)(=O)c1cccc(C(N)=O)c1
Broken: C-N in CS(=O)(=O)c1cccc(C(=O)NCC2CC2)c1 93.3, H-H in hydrogen ([H][H]) 104.1
Formed: C-H in methylcyclopropane (CC1CC1) 98.5, N-H in CS(=O)(=O)c1cccc(C(N)=O)c1 111.5
ΔH = 197.4 - 210.0 = -12.6 kcal/mol

CS(=O)(=O)c1cccc(C(=O)NCC=O)c1 + methane (C) -> propanal (CCC=O) + CS(=O)(=O)c1cccc(C(N)=O)c1
Broken: C-N in CS(=O)(=O)c1cccc(C(=O)NCC=O)c1 88.9, C-H in methane (C) 104.7
Formed: C-C in propanal (CCC=O) 83.5, N-H in CS(=O)(=O)c1cccc(C(N)=O)c1 111.5
ΔH = 193.6 - 195.0 = -1.4 kcal/mol

CSCNC(=O)c1cccc(C(=O)O)c1 + water (O) -> O=C(O)O + CSCNC(=O)c1ccccc1
Broken: C-C in CSCNC(=O)c1cccc(C(=O)O)c1 107.0, O-H in water (O) 118.6
Formed: C-O in O=C(O)O 111.2, C-H in CSCNC(=O)c1ccccc1 112.8
ΔH = 225.6 - 224.0 = 1.6 kcal/mol

CSCNC(=O)c1cccc(C(C)=O)c1 + hydrogen sulfide (S) -> CSCS + CC(=O)c1cccc(C(N)=O)c1
Broken: C-N in CSCNC(=O)c1cccc(C(C)=O)c1 88.2, S-H in hydrogen sulfide (S) 90.9
Formed: C-S in CSCS 67.0, N-H in CC(=O)c1cccc(C(N)=O)c1 110.8
ΔH = 179.1 - 177.8 = 1.3 kcal/mol